## Conformers, calculated (isolated molecules, atoms numbered as in the SMILES, hydrogens last, from a machine-learned potential, ±0.1 kcal/mol)

### C=C(/C=C/C(F)(F)F)SC

| conformer | shape | energy above the lowest (kcal/mol) |
| --- | --- | --- |
| 1 | C1-C2-C3-C4 168°; C3-C4-C5-F6 0°; C1-C2-S9-C10 114° | 0.00 |
| 2 | C1-C2-C3-C4 45°; C3-C4-C5-F6 121°; C1-C2-S9-C10 -136° | 1.57 |
| 3 | C1-C2-C3-C4 36°; C3-C4-C5-F6 -125°; C1-C2-S9-C10 135° | 3.47 |

### C=C(/C=C\C(F)F)B(O)O

| conformer | shape | energy above the lowest (kcal/mol) |
| --- | --- | --- |
| 1 | C1-C2-C3-C4 145°; C3-C4-C5-F6 109°; C1-C2-B8-O9 -17°; C2-B8-O9-H16 176°; C2-B8-O10-H17 3° | 0.00 |
| 2 | C1-C2-C3-C4 45°; C3-C4-C5-F6 144°; C1-C2-B8-O9 158°; C2-B8-O9-H16 -180°; C2-B8-O10-H17 -4° | 0.08 |
| 3 | C1-C2-C3-C4 50°; C3-C4-C5-F6 141°; C1-C2-B8-O9 -171°; C2-B8-O9-H16 3°; C2-B8-O10-H17 -178° | 0.09 |

### C=C(/C=C\C(F)F)C(=O)OC

| conformer | shape | energy above the lowest (kcal/mol) |
| --- | --- | --- |
| 1 | C1-C2-C3-C4 40°; C3-C4-C5-F6 -97°; C1-C2-C8-O9 172°; C2-C8-O10-C11 179° | 0.00 |
| 2 | C1-C2-C3-C4 -44°; C3-C4-C5-F6 98°; C1-C2-C8-O9 4°; C2-C8-O10-C11 180° | 0.15 |
| 3 | C1-C2-C3-C4 -150°; C3-C4-C5-F6 151°; C1-C2-C8-O9 24°; C2-C8-O10-C11 180° | 2.47 |
| 4 | C1-C2-C3-C4 146°; C3-C4-C5-F6 -120°; C1-C2-C8-O9 166°; C2-C8-O10-C11 178° | 2.88 |